**Calculated bonds broken and formed (gas phase, 298.15 K, bond dissociation enthalpies in kcal/mol, ±0.5 kcal/mol)**

COC(=O)c1nc(O)co1 + [H][H] (hydrogen) → O (water) + COC(=O)c1ncco1; broken O-C in COC(=O)c1nc(O)co1 118.2, H-H in [H][H] (hydrogen) 104.1; formed O-H in O (water) 118.6, C-H in COC(=O)c1ncco1 119.2; ΔH 222.3 - 237.8 = -15.5 kcal/mol